Computed bond dissociation enthalpies of CSCC(=O)CCN (gas phase, 298.15 K, ±1.9 kJ/mol)

bond: radicals formed, bond dissociation enthalpy (kJ/mol)
N-H: CSCC(=O)CC[NH] + [H], 422
C-H: [CH2]SCC(=O)CCN + [H], 396
C-H: CSCC(=O)[CH]CN + [H], 392
C-H: CSCC(=O)C[CH]N + [H], 385
C-N: [CH2]CC(=O)CSC + [NH2], 363
C-C: CSC[C]=O + [CH2]CN, 362
C-H: CS[CH]C(=O)CCN + [H], 354
C-C: [CH2]C(=O)CSC + [CH2]N, 326
C-C: [CH2]SC + NCC[C]=O, 323
C-S: [CH3] + NCCC(=O)C[S], 315
C-S: C[S] + [CH2]C(=O)CCN, 284